Conformers of O=C(O)/C=C\C=N\C(F)(F)F (computed, gas phase, atoms numbered as in the SMILES, hydrogens last, ±0.4 kJ/mol):

conformer: shape | relative energy (kJ/mol)
1: O1-C2-O3-H12 0°; O1-C2-C4-C5 1°; C4-C5-C6-N7 -179°; C6-N7-C8-F9 -120° | 0.00
2: O1-C2-O3-H12 0°; O1-C2-C4-C5 0°; C4-C5-C6-N7 -179°; C6-N7-C8-F9 -62° | 4.26
3: O1-C2-O3-H12 0°; O1-C2-C4-C5 178°; C4-C5-C6-N7 179°; C6-N7-C8-F9 -123° | 5.56
4: O1-C2-O3-H12 180°; O1-C2-C4-C5 180°; C4-C5-C6-N7 0°; C6-N7-C8-F9 -1°; hydrogen bond O3-H···N7 1.71 Å | 20.18
5: O1-C2-O3-H12 -179°; O1-C2-C4-C5 10°; C4-C5-C6-N7 180°; C6-N7-C8-F9 120° | 24.48